Enthalpies of homolysis (computed, isolated molecules, 298.15 K, some bonds left out, from a machine-learned potential, ±1.8 kJ/mol)

CC(=O)NC1CCN(F)C1:

| bond | radicals formed | enthalpy of homolysis (kJ/mol) |
| --- | --- | --- |
| C-H | CC(=O)NC1[CH]CN(F)C1 + [H] | 412.4 |
| C-H | [CH2]C(=O)NC1CCN(F)C1 + [H] | 411.8 |
| C-N | C[C]=O + [NH]C1CCN(F)C1 | 406.4 |
| C-N | CC([NH])=O + FN1C[CH]CC1 | 397.4 |
| C-H | CC(=O)N[C]1CCN(F)C1 + [H] | 395.9 |
| C-C | [CH3] + O=[C]NC1CCN(F)C1 | 370.3 |
| F-N | CC(=O)NC1CC[N]C1 + [F] | 292.3 |

O=C(O)CP:

| bond | radicals formed | enthalpy of homolysis (kJ/mol) |
| --- | --- | --- |
| O-H | [O]C(=O)CP + [H] | 457.8 |
| C-O | O=[C]CP + [OH] | 454.4 |
| C-H | O=C(O)[CH]P + [H] | 383.8 |
| C-C | O=[C]O + [CH2]P | 371.4 |
| P-H | O=C(O)C[PH] + [H] | 344.0 |
| C-P | [CH2]C(=O)O + [PH2] | 281.5 |

C1CC2CC2CS1:

| bond | radicals formed | enthalpy of homolysis (kJ/mol) |
| --- | --- | --- |
| C-H | [CH]1C2CCSCC12 + [H] | 454.6 |
| C-H | C1C[C]2CC2CS1 + [H] | 437.0 |
| C-H | C1CC2C[C]2CS1 + [H] | 435.8 |
| C-H | [CH]1CSCC2CC12 + [H] | 397.7 |
| C-H | [CH]1CC2CC2CS1 + [H] | 384.1 |
| C-H | [CH]1SCCC2CC12 + [H] | 373.4 |

CC(=O)N=CBr:

| bond | radicals formed | enthalpy of homolysis (kJ/mol) |
| --- | --- | --- |
| C-H | CC(=O)N=[C]Br + [H] | 414.2 |
| C-H | [CH2]C(=O)N=CBr + [H] | 409.0 |
| C-N | C[C]=O + [N]=CBr | 324.9 |
| C-C | [CH3] + O=[C]N=CBr | 315.1 |
| C-Br | [CH]=NC(C)=O + [Br] | 300.2 |